Conformers, calculated (gas phase, atoms numbered as in the SMILES, hydrogens last, ±0.4 kJ/mol)

NCC(=O)NCC1CC1

conformer: shape | relative energy (kJ/mol)
- 1: H10-N1-C2-C3 88°; N1-C2-C3-O4 -170°; C2-C3-N5-C6 176°; C3-N5-C6-C7 -95°; N5-C6-C7-C8 79° | 0.00
- 2: H10-N1-C2-C3 87°; N1-C2-C3-O4 -164°; C2-C3-N5-C6 -179°; C3-N5-C6-C7 83°; N5-C6-C7-C8 83° | 1.71
- 3: H10-N1-C2-C3 -87°; N1-C2-C3-O4 166°; C2-C3-N5-C6 -178°; C3-N5-C6-C7 152°; N5-C6-C7-C8 150° | 2.15
- 4: H10-N1-C2-C3 154°; N1-C2-C3-O4 169°; C2-C3-N5-C6 -178°; C3-N5-C6-C7 98°; N5-C6-C7-C8 32°; hydrogen bond N5-H···N1 2.16 Å | 3.13
- 5: H10-N1-C2-C3 86°; N1-C2-C3-O4 -165°; C2-C3-N5-C6 177°; C3-N5-C6-C7 100°; N5-C6-C7-C8 -38°; hydrogen bond N5-H···N1 2.16 Å | 3.14

NCC(=O)NCCCO

- 1: H10-N1-C2-C3 89°; N1-C2-C3-O4 -167°; C2-C3-N5-C6 177°; C3-N5-C6-C7 93°; N5-C6-C7-C8 -61°; hydrogen bond N5-H···N1 2.16 Å; hydrogen bond O9-H···O4 1.91 Å | 0.00
- 2: H10-N1-C2-C3 58°; N1-C2-C3-O4 0°; C2-C3-N5-C6 -178°; C3-N5-C6-C7 -93°; N5-C6-C7-C8 61°; hydrogen bond O9-H···O4 1.93 Å | 10.43
- 3: H10-N1-C2-C3 155°; N1-C2-C3-O4 167°; C2-C3-N5-C6 -177°; C3-N5-C6-C7 -80°; N5-C6-C7-C8 -61° | 19.83
- 4: H10-N1-C2-C3 -72°; N1-C2-C3-O4 152°; C2-C3-N5-C6 164°; C3-N5-C6-C7 -58°; N5-C6-C7-C8 -46°; hydrogen bond N5-H···N1 2.15 Å | 20.43
- 5: H10-N1-C2-C3 -156°; N1-C2-C3-O4 -168°; C2-C3-N5-C6 176°; C3-N5-C6-C7 -76°; N5-C6-C7-C8 172° | 21.71

NCC(=O)NCCCl

- 1: H9-N1-C2-C3 86°; N1-C2-C3-O4 -164°; C2-C3-N5-C6 -177°; C3-N5-C6-C7 76°; N5-C6-C7-Cl8 64° | 0.00
- 2: H9-N1-C2-C3 -154°; N1-C2-C3-O4 -169°; C2-C3-N5-C6 173°; C3-N5-C6-C7 -77°; N5-C6-C7-Cl8 -64° | 0.47
- 3: H9-N1-C2-C3 89°; N1-C2-C3-O4 -167°; C2-C3-N5-C6 176°; C3-N5-C6-C7 79°; N5-C6-C7-Cl8 179° | 4.51